Geometry, computed (gas phase, Å, at the energy minimum):

COc1nncn1C(=O)Nc1ncnnc1NN, C7H9N9O2

27
C7H9N9O2
N -2.2972 3.4930 -0.9483
H -1.5527 1.2558 -4.3009
H 3.2979 0.6765 2.8320
H -0.1867 -3.8479 -0.0157
H -1.3892 -0.5056 -2.1891
H -1.7152 4.1890 0.8819
C -0.3404 -1.0994 -0.0092
H 0.5868 0.4806 0.8648
N -0.0831 0.2234 0.1501
C 3.1415 -0.3824 2.6680
C -1.5332 1.3926 -1.5365
H -2.9607 1.0747 -3.5356
C 0.5547 -3.3276 0.5618
C -1.6598 3.3591 0.1942
N -2.2227 2.4892 -1.8294
O 2.0052 -0.4652 1.7867
O -1.2536 -1.5826 -0.6392
N -1.3796 0.4490 -2.5175
H 2.9201 -0.8977 3.5981
N 0.5848 -1.9444 0.6409
C -0.9000 1.2877 -0.2627
N -0.9488 2.2845 0.5816
H 4.0043 -0.8403 2.1933
N 1.5109 -3.8527 1.2542
C 1.6659 -1.7092 1.4648
N -2.0820 0.6056 -3.7331
N 2.2327 -2.8058 1.8447

Rotational constants (GHz): 0.826, 0.252, 0.203

N#Cc1cccc(NC[C@]23CC[C@H](C#Cc4nccnn4)[C@H]2O3)c1, C18H15N5O

39
C18H15N5O
H -1.0182 0.2954 1.3995
C 0.0959 -2.2472 2.0841
C 1.5071 1.2506 2.4856
C -2.3319 -2.1922 0.2913
C 0.3097 -0.8538 2.6101
C -3.4101 -1.8352 -0.5094
C -0.8260 -1.2475 -1.3273
H -0.0219 1.6329 3.9516
N -1.4498 0.2784 -4.3830
H 0.9434 -1.9158 0.2442
C 0.0330 1.5128 2.8731
O 1.0200 -0.7476 3.8603
C -1.0221 -1.9040 -0.1097
C 1.4766 1.6030 -3.6389
C 1.6397 -0.2506 2.6714
H 2.1989 1.8143 3.1108
H -0.3536 2.4116 2.4005
C 1.8908 1.7470 -0.1085
H 0.9048 -2.8781 2.4505
H -1.6075 0.0623 3.0476
N 0.0906 -2.2926 0.6310
H -2.5155 -2.7035 1.2249
C 2.0313 2.0331 -1.5058
H -0.8329 -2.6665 2.4659
C 2.2947 2.6715 -4.0039
N 2.8315 3.0589 -1.8194
N 2.9667 3.3775 -3.1029
H 0.1689 -0.9635 -1.6440
H -4.4120 -2.0657 -0.1768
H 0.9193 1.0314 -4.3693
N 1.3430 1.2628 -2.3678
C -0.7162 0.2427 2.4468
C -1.9150 -0.9110 -2.1256
C 1.7482 1.5497 1.0748
H 2.5418 -0.7622 2.3596
H 2.4225 2.9693 -5.0341
C -1.6684 -0.2470 -3.3739
C -3.2216 -1.1977 -1.7279
H -4.0558 -0.9237 -2.3552

Rotational constants (GHz): 0.284, 0.209, 0.132

O=P(O)(O)OCCC1CC1, C5H11O4P

21
C5H11O4P
C -0.8360 0.9566 0.5914
P 0.0392 -1.0074 -2.6169
H -0.3811 -0.3263 3.8057
C 1.0462 0.4754 2.2976
C -0.2510 0.4447 3.0625
H 0.8613 0.8829 -0.7307
H -0.6872 1.9959 0.8960
H -1.3673 -2.3744 -3.4171
C -0.2247 0.7857 -0.7783
H 1.7879 -0.2734 2.5275
H -0.7107 1.3918 3.3053
H 2.1093 -1.2947 -3.0031
C -0.2222 0.0443 1.6182
H -0.6199 1.5042 -1.4947
O 1.5324 -1.3665 -2.2385
H -0.3179 -1.0115 1.4077
O -0.1069 -0.0966 -3.7449
O -0.5510 -0.5436 -1.2428
H 1.4459 1.4442 2.0330
O -0.6334 -2.4230 -2.7994
H -1.9129 0.7915 0.5217

Rotational constants (GHz): 2.707, 0.523, 0.509

CN(C)[C@H]1C[C@H](C#N)CCC1=O, C9H14N2O

26
C9H14N2O
H 2.9958 -0.2702 0.7294
H 2.4962 1.7615 -0.7210
O 1.5585 -2.3289 0.4512
H 0.0716 -1.0547 2.5614
H -2.7894 0.7390 1.4765
H 1.5726 0.6469 1.2760
N -0.9613 -0.1196 0.9862
H -2.3638 0.8866 -0.2217
H -1.2780 -0.0259 -1.7805
H 0.0255 1.7301 -0.5237
H -0.8239 -1.9030 -0.1662
H -1.4086 -0.2129 3.0214
C -0.3234 -0.9306 -0.0481
H 0.2235 -0.8582 -2.1206
C 1.1262 -1.2044 0.3399
H -2.9379 -0.6708 0.4109
C 0.5097 1.1022 -1.2742
C -0.9504 -0.8353 2.2557
C -0.2757 -0.2087 -1.3983
C 0.4912 1.8283 -2.5453
H -1.4986 -1.7864 2.2000
C -2.3329 0.2197 0.6366
C 1.9828 0.0306 0.4737
C 1.9533 0.8250 -0.8370
N 0.4842 2.3845 -3.5594
H 2.4527 0.2551 -1.6232

Rotational constants (GHz): 1.365, 0.728, 0.556

OB(O)C/C=C\c1ccc(Cl)cc1, C9H10BClO2

23
C9H10BClO2
C 0.4132 0.6595 -2.4039
C -2.0756 -0.0270 0.2245
H -1.9403 -0.4363 -1.8044
C 0.0398 0.1422 -1.1580
C 2.3763 0.2069 -0.4969
C -1.5748 0.3961 1.5683
H -0.3480 0.8303 -3.1536
B -1.1995 -0.8131 2.5179
O -1.0269 -0.5752 3.8453
H 2.0099 1.3774 -3.6564
C 2.7077 0.7454 -1.7316
H 3.1492 0.0176 0.2329
C 1.7334 0.9696 -2.6956
H 0.8120 -0.5447 0.7337
C 1.0484 -0.0925 -0.2178
H -3.1312 -0.2708 0.1714
C -1.3828 -0.1490 -0.9199
H -0.7790 -1.3713 4.3205
H -2.3285 1.0045 2.0709
Cl 4.3588 1.1291 -2.0806
H -0.6870 1.0275 1.4730
H -1.1680 -2.1446 1.1076
O -1.0070 -2.0817 2.0527

Rotational constants (GHz): 1.413, 0.308, 0.268